## Proton affinities (computed, isolated molecules, 298.15 K, machine-learned potential, ±2 kJ/mol)

### C#Cc1cccnc1OC(C)=O

| ion formed | atom | proton affinity (kJ/mol) |
| --- | --- | --- |
| C#Cc1ccc[nH+]c1OC(C)=O | N | 932 |

### C#Cc1ncccc1C(=O)OC

| ion formed | atom | proton affinity (kJ/mol) |
| --- | --- | --- |
| C#Cc1[nH+]cccc1C(=O)OC | N | 931 |
| C#Cc1ncccc1C(=[OH+])OC | O | 870 |
| C#Cc1ncccc1C(=O)[OH+]C | O | 784 |

### C#Cc1ncccc1C(C)=O

| ion formed | atom | proton affinity (kJ/mol) |
| --- | --- | --- |
| C#Cc1[nH+]cccc1C(C)=O | N | 921 |
| C#Cc1ncccc1C(C)=[OH+] | O | 866 |